# Enthalpies of isomers of C9H18N2, calculated (gas phase, 298.15 K, ±0.9 kJ/mol)

isomer: ΔH relative to the lowest isomer listed (kJ/mol)
C1CNCC[C@@H]2NCC[C@H]2C1: 0.0
C1CNCC[C@@H]2NCC[C@@H]2C1: 2.8